Calculated enthalpies of isomers of C19H29N3O (isolated molecules, 298.15 K, machine-learned potential, ±0.04 eV)

| isomer | enthalpy above the lowest of these (eV) |
| --- | --- |
| CC(C)(C)[C@@H]1CC[C@@]2(C#N)CCC[C@@H](CCc3cnc[nH]3)[C@@H]2O1 | 0.000 |
| CNc1ccc(CCC(C)(C)c2c[nH]cc2NOC(C)C)cc1 | 2.420 |